## Conformers of O=C(O)N(c1cnc(Br)cc1[N+](=O)[O-])S(=O)(=O)c1nsnc1Cl, calculated (gas phase, atoms numbered as in the SMILES, hydrogens last, ±0.004 eV)

conformer: shape | relative energy (eV)
- 1: O1-C2-O3-H24 -178°; O1-C2-N4-C5 -1°; C2-N4-C5-C6 119°; C10-C11-N12-O13 147°; C2-N4-S15-O16 -152°; hydrogen bond O3-H···O17 1.71 Å | 0.000
- 2: O1-C2-O3-H24 -172°; O1-C2-N4-C5 6°; C2-N4-C5-C6 -73°; C10-C11-N12-O13 -32°; C2-N4-S15-O16 -158°; hydrogen bond O3-H···O17 1.75 Å | 0.093
- 3: O1-C2-O3-H24 5°; O1-C2-N4-C5 7°; C2-N4-C5-C6 111°; C10-C11-N12-O13 148°; C2-N4-S15-O16 37° | 0.113
- 4: O1-C2-O3-H24 -1°; O1-C2-N4-C5 -168°; C2-N4-C5-C6 78°; C10-C11-N12-O13 -148°; C2-N4-S15-O16 46° | 0.116
- 5: O1-C2-O3-H24 -166°; O1-C2-N4-C5 7°; C2-N4-C5-C6 -105°; C10-C11-N12-O13 -155°; C2-N4-S15-O16 -156°; hydrogen bond O3-H···O17 1.76 Å | 0.138